Bond dissociation enthalpies (calculated, isolated molecules, 298.15 K, some bonds left out, machine-learned potential, ±0.5 kcal/mol)

CCCNC(=O)C(N)OC(C)=O:

bond	radicals formed	bond dissociation enthalpy (kcal/mol)
N-H	CCC[N]C(=O)C(N)OC(C)=O + [H]	111.2
N-H	CCCNC(=O)C([NH])OC(C)=O + [H]	103.1
C-N	CCC[NH] + CC(=O)OC(N)[C]=O	101.0
C-H	[CH2]CCNC(=O)C(N)OC(C)=O + [H]	100.9
C-N	[CH2]CC + CC(=O)OC(N)C([NH])=O	99.7
C-H	C[CH]CNC(=O)C(N)OC(C)=O + [H]	99.5
C-H	[CH2]C(=O)OC(N)C(=O)NCCC + [H]	98.0
C-H	CC[CH]NC(=O)C(N)OC(C)=O + [H]	93.9
C-C	CCCNC(=O)C(N)O[C]=O + [CH3]	93.7
C-C	[CH3] + [CH2]CNC(=O)C(N)OC(C)=O	90.0
C-H	CCCNC(=O)[C](N)OC(C)=O + [H]	88.3
C-N	CCCNC(=O)[CH]OC(C)=O + [NH2]	86.0
C-C	CCCN[C]=O + CC(=O)O[CH]N	85.3
C-C	[CH2]C + [CH2]NC(=O)C(N)OC(C)=O	82.1
C-O	CCCNC(=O)[CH]N + CC([O])=O	80.9

C=C(O)CC:

bond	radicals formed	bond dissociation enthalpy (kcal/mol)
C-H	[CH]=C(O)CC + [H]	113.5
C-O	C=[C]CC + [OH]	109.6
C-H	[CH2]CC(=C)O + [H]	102.0
C-C	C=[C]O + [CH2]C	101.4
C-H	C=C(O)[CH]C + [H]	88.3
O-H	C=C([O])CC + [H]	85.4
C-C	[CH2]C(=C)O + [CH3]	77.8

CC(=O)C1CCCC1C(C)=O:

bond	radicals formed	bond dissociation enthalpy (kcal/mol)
C-H	CC(=O)C1C[CH]CC1C(C)=O + [H]	98.0
C-H	CC(=O)C1[CH]CCC1C(C)=O + [H]	96.7
C-H	[CH2]C(=O)C1CCCC1C(C)=O + [H]	96.4
C-H	CC(=O)[C]1CCCC1C(C)=O + [H]	87.0
C-C	[CH3] + CC(=O)C1CCCC1[C]=O	84.9
C-C	C[C]=O + CC(=O)C1[CH]CCC1	81.7